# Reaction thermochemistry, calculated (gas phase, 298.15 K, ±0.6 kcal/mol)

reaction: heat of reaction (kcal/mol), Gibbs energy of reaction (kcal/mol)
NC1C=CC=C1 + Br ⇌ NC1C=CC(Br)C1: -16.6, -6.0
NC1C=CC=C1 + O ⇌ NC1C=CCC1O: -10.4, 0.8
NC1C=CC=C1 + Br ⇌ NC1C=CCC1Br: -16.5, -5.8
NC1C=CC=C1 + Cl ⇌ NC1C=CCC1Cl: -14.6, -3.9
NC1C=CC=C1 + BrBr ⇌ NC1C=CC(Br)C1Br: -28.5, -17.2
NC1C=CC=C1 + [H][H] ⇌ NC1C=CCC1: -27.3, -18.6
NC1C=CC=C1 + ClCl ⇌ NC1(Cl)C=CC=C1 + Cl: -32.7, -32.1
NC1C=CC=C1 + C=C ⇌ NC1C2C=CC1CC2: -29.4, -15.6
CC(=O)NCNC(=O)CCO + O ⇌ CC(=O)O + NCNC(=O)CCO: 6.4, 4.9
CC(=O)NCNC(=O)CCO + C ⇌ CCC(=O)NCNC(C)=O + CO: 8.3, 5.5
CC(=O)NCNC(=O)CCO + ClCl ⇌ O=C(CCl)NCNC(=O)CCO + Cl: -26.1, -24.7
CC(=O)NCNC(=O)CCO ⇌ CC(=O)NCNC(=O)CC=O + [H][H]: 20.4, 11.3
CC(=O)NCNC(=O)CCO + C ⇌ CC(=O)NCNC=O + CCCO: 11.9, 8.9
CC(=O)NCNC(=O)CCO ⇌ C=CC(=O)NCNC(C)=O + O: 10.8, -0.7
CC(=O)NCNC(=O)CCO + ClCl ⇌ CC(=O)NC(Cl)NC(=O)CCO + Cl: -27.0, -26.4
CC(C)CCC(CN)CC(C)C + C ⇌ CC(C)CCCN + CCCC(C)C: 2.5, -1.0
CC(C)CCC(CN)CC(C)C + ClCl ⇌ CC(C)CC(CN)CCC(C)CCl + Cl: -29.8, -29.1
CC(C)CCC(CN)CC(C)C + ClCl ⇌ CC(C)CC(CN)CCC(C)(C)Cl + Cl: -35.3, -34.0
CC(C)CCC(CN)CC(C)C + C ⇌ CC(C)CCC(C)CC(C)C + CN: 3.2, 1.5
C#CCC(C#C)N=O + C ⇌ C#CC + C#CCCN=O: 0.1, -0.7
C#CCC(C#C)N=O + [H][H] ⇌ C#CC(CC=C)N=O: -41.1, -32.3
C#CCC(C#C)N=O + C ⇌ C#CC + C#CC(C)N=O: 0.5, -0.7
C#CCC(C#C)N=O + [H][H] ⇌ C#CCC(C=C)N=O: -42.8, -34.0
C#CCC(C#C)N=O + ClCl ⇌ C#CC(Cl)C(C#C)N=O + Cl: -24.4, -23.7
C#CCC(C#C)N=O + ClCl ⇌ C#CCC(Cl)(C#C)N=O + Cl: -26.3, -25.4
COC(=O)CC=CC(=O)O + Br ⇌ COC(=O)CCC(Br)C(=O)O: -14.2, -3.1
COC(=O)CC=CC(=O)O + C=CC=C ⇌ COC(=O)CC1CC=CCC1C(=O)O: -39.2, -24.0
COC(=O)CC=CC(=O)O + [H][H] ⇌ COC(=O)CCCC(=O)O: -29.2, -20.7
COC(=O)CC=CC(=O)O + Cl ⇌ COC(=O)CCC(Cl)C(=O)O: -11.6, -0.7
COC(=O)CC=CC(=O)O + ClCl ⇌ COC(=O)C(Cl)C=CC(=O)O + Cl: -24.2, -23.9
COC(=O)CC=CC(=O)O + Br ⇌ COC(=O)CC(Br)CC(=O)O: -16.1, -5.2
COC(=O)CC=CC(=O)O + C ⇌ CCC=CC(=O)O + COC=O: 7.8, 5.7
COC(=O)CC=CC(=O)O + O ⇌ COC(=O)CCC(O)C(=O)O: -10.1, 1.0
CS(=O)(=O)CNC(=O)CN + C ⇌ CCN + CS(=O)(=O)CNC=O: 11.4, 9.1
CS(=O)(=O)CNC(=O)CN + ClCl ⇌ CS(=O)(=O)C(Cl)NC(=O)CN + Cl: -24.6, -24.1
CS(=O)(=O)CNC(=O)CN + C ⇌ CC(=O)NCS(C)(=O)=O + CN: 6.4, 3.5
CS(=O)(=O)CNC(=O)CN + O ⇌ CS(=O)(=O)CN + NCC(=O)O: 7.1, 5.0
CS(=O)(=O)CNC(=O)CN + ClCl ⇌ NCC(=O)NCS(=O)(=O)CCl + Cl: -22.2, -21.3
CSC(Cc1ccc(Cl)cc1)C(=O)O ⇌ CSCCc1ccc(Cl)cc1 + O=C=O: -6.1, -17.0
CSC(Cc1ccc(Cl)cc1)C(=O)O + ClCl ⇌ O=C(O)C(Cc1ccc(Cl)cc1)SCCl + Cl: -25.9, -25.0
CSC(Cc1ccc(Cl)cc1)C(=O)O + C ⇌ CSC(C)C(=O)O + Cc1ccc(Cl)cc1: 3.5, 0.2
CSC(Cc1ccc(Cl)cc1)C(=O)O + ClCl ⇌ CSC(Cc1ccc(Cl)cc1Cl)C(=O)O + Cl: -29.5, -28.6
CSC(Cc1ccc(Cl)cc1)C(=O)O + CN ⇌ CNC(=O)C(Cc1ccc(Cl)cc1)SC + O: -9.3, -8.3
CSC(Cc1ccc(Cl)cc1)C(=O)O + ClCl ⇌ CSC(C(=O)O)C(Cl)c1ccc(Cl)cc1 + Cl: -27.7, -26.8
CSC(Cc1ccc(Cl)cc1)C(=O)O + C ⇌ CSC(C)Cc1ccc(Cl)cc1 + O=CO: 8.6, 6.2
CSC(Cc1ccc(Cl)cc1)C(=O)O + OO ⇌ CS(=O)C(Cc1ccc(Cl)cc1)C(=O)O + O: -53.2, -50.9